Bonds broken and formed (computed, isolated molecules, 298.15 K, bond dissociation enthalpies in kJ/mol, ±2 kJ/mol)

CC(=O)C(O)C(=O)O + methane, C → methanol, CO + CC(=O)CC(=O)O: ΔH 43.0 kJ/mol
  broken: O-C in CC(=O)C(O)C(=O)O 370.6, C-H in methane, C 438.0
  formed: O-C in methanol, CO 384.1, C-H in CC(=O)CC(=O)O 381.5